Relaxed molecules: calculated positions (Å); atoms in the order of the SMILES, hydrogens last

atom x y z
C1 2.534 0.977 -2.212
O2 1.250 0.511 -1.818
C3 0.930 0.454 -0.493
C4 1.956 0.902 0.510
C5 1.487 0.741 1.945
N6 1.369 -0.675 2.282
N7 -0.212 0.040 -0.141
C8 -1.149 -0.352 -1.193
N9 -2.409 -0.816 -0.669
C10 -2.255 -2.016 0.132
C11 -3.100 0.220 0.079
H12 2.536 0.942 -3.296
H13 2.705 2.001 -1.885
H14 3.325 0.333 -1.830
H15 2.198 1.951 0.318
H16 2.875 0.329 0.373
H17 2.238 1.184 2.599
H18 0.555 1.299 2.077
H19 0.562 -1.046 1.796
H20 1.197 -0.782 3.272
H21 -1.341 0.496 -1.852
H22 -0.714 -1.151 -1.799
H23 -3.239 -2.387 0.416
H24 -1.755 -2.785 -0.456
H25 -1.674 -1.844 1.048
H26 -2.565 0.509 0.993
H27 -3.214 1.104 -0.548
H28 -4.092 -0.137 0.353

Bonds of each atom but hydrogen, with their lengths:
C1: O2 1.422, H12 1.085, H13 1.088, H14 1.089
O2: C1 1.422, C3 1.364
C3: O2 1.364, C4 1.503, N7 1.265
C4: C3 1.503, C5 1.518, H15 1.094, H16 1.092
C5: C4 1.518, N6 1.460, H17 1.090, H18 1.094
N6: C5 1.460, H19 1.012, H20 1.011
N7: C3 1.265, C8 1.462
C8: N7 1.462, N9 1.441, H21 1.091, H22 1.093
N9: C8 1.441, C10 1.451, C11 1.453
C10: N9 1.451, H23 1.089, H24 1.090, H25 1.098
C11: N9 1.453, H26 1.098, H27 1.090, H28 1.089

Double bond: C3=N7

SMILES: CO/C(CCN)=N\CN(C)C

---

atom x y z
C1 -1.316 -3.219 2.797
O2 -1.398 -2.249 1.780
C3 -0.132 -1.957 1.249
C4 -0.261 -0.828 0.247
O5 -0.572 0.331 1.001
C6 -1.079 1.410 0.339
C7 -1.184 1.513 -1.045
C8 -1.722 2.671 -1.604
C9 -2.146 3.720 -0.803
C10 -2.033 3.608 0.581
C11 -1.505 2.462 1.152
C12 1.020 -0.684 -0.540
C13 1.210 -1.440 -1.695
C14 2.400 -1.353 -2.407
C15 3.412 -0.506 -1.967
C16 3.226 0.252 -0.816
C17 2.035 0.161 -0.102
H18 -0.918 -4.164 2.414
H19 -0.676 -2.877 3.617
H20 -2.323 -3.380 3.173
H21 0.292 -2.834 0.746
H22 0.564 -1.646 2.040
H23 -1.092 -1.062 -0.425
H24 -0.838 0.721 -1.692
H25 -1.800 2.746 -2.680
H26 -2.560 4.614 -1.247
H27 -2.362 4.415 1.220
H28 -1.417 2.354 2.223
H29 0.418 -2.092 -2.043
H30 2.536 -1.939 -3.305
H31 4.335 -0.429 -2.524
H32 4.007 0.916 -0.474
H33 1.881 0.758 0.786

Bonds of each atom but hydrogen, with their lengths:
C1: O2 1.408, H18 1.095, H19 1.095, H20 1.087
O2: C1 1.408, C3 1.404
C3: O2 1.404, C4 1.515, H21 1.096, H22 1.099
C4: C3 1.515, O5 1.417, C12 1.510, H23 1.094
O5: C4 1.417, C6 1.364
C6: O5 1.364, C7 1.392, C11 1.396
C7: C6 1.392, C8 1.394, H24 1.080
C8: C7 1.394, C9 1.386, H25 1.081
C9: C8 1.386, C10 1.393, H26 1.081
C10: C9 1.393, C11 1.385, H27 1.081
C11: C6 1.396, C10 1.385, H28 1.080
C12: C4 1.510, C13 1.393, C17 1.391
C13: C12 1.393, C14 1.389, H29 1.083
C14: C13 1.389, C15 1.391, H30 1.081
C15: C14 1.391, C16 1.391, H31 1.081
C16: C15 1.391, C17 1.392, H32 1.081
C17: C12 1.391, C16 1.392, H33 1.081

Aromatic bonds: C6:C7, C6:C11, C7:C8, C8:C9, C9:C10, C10:C11, C12:C13, C12:C17, C13:C14, C14:C15, C15:C16, C16:C17

SMILES: COC[C@@H](Oc1ccccc1)c1ccccc1

---

atom x y z
O1 0.759 1.860 3.308
C2 0.862 1.731 2.114
C3 -0.274 1.316 1.198
C4 0.093 0.006 0.560
C5 0.502 -0.117 -0.702
C6 0.900 -1.418 -1.315
C7 0.256 -1.636 -2.661
O8 -0.253 -0.787 -3.342
O9 0.348 -2.925 -3.044
C10 -1.571 1.250 1.982
Cl11 -2.945 0.897 0.903
H12 1.828 1.893 1.603
H13 -0.347 2.074 0.413
H14 0.031 -0.870 1.199
H15 0.540 0.754 -1.346
H16 1.979 -1.452 -1.490
H17 0.663 -2.260 -0.666
H18 -0.056 -2.978 -3.919
H19 -1.778 2.193 2.476
H20 -1.536 0.466 2.732

Bonds of each atom but hydrogen, with their lengths:
O1: C2 1.205
C2: O1 1.205, C3 1.517, H12 1.105
C3: C2 1.517, C4 1.503, C10 1.517, H13 1.094
C4: C3 1.503, C5 1.332, H14 1.086
C5: C4 1.332, C6 1.492, H15 1.084
C6: C5 1.492, C7 1.508, H16 1.094, H17 1.089
C7: C6 1.508, O8 1.202, O9 1.348
O8: C7 1.202
O9: C7 1.348, H18 0.965
C10: C3 1.517, Cl11 1.782, H19 1.084, H20 1.086
Cl11: C10 1.782

Double bonds: O1=C2, C4=C5, C7=O8

SMILES: O=C[C@@H](/C=C/CC(=O)O)CCl

---

atom x y z
C1 -2.739 -1.314 -0.863
C2 -1.832 -2.276 -0.999
C3 -0.693 -2.497 -0.031
N4 -0.656 -1.635 1.115
C5 -0.176 -0.339 1.024
C6 0.373 0.238 -0.057
C7 0.963 1.578 -0.058
C8 1.090 2.265 -1.271
C9 1.622 3.547 -1.319
C10 2.043 4.174 -0.151
C11 1.937 3.498 1.061
C12 1.413 2.213 1.106
C13 -0.694 -3.935 0.471
F14 0.410 -4.222 1.156
F15 -1.738 -4.167 1.277
F16 -0.771 -4.798 -0.547
H17 -2.703 -0.616 -0.038
H18 -3.530 -1.194 -1.588
H19 -1.871 -2.950 -1.844
H20 0.256 -2.388 -0.563
H21 -1.396 -1.779 1.781
H22 -0.248 0.204 1.958
H23 0.357 -0.276 -1.010
H24 0.759 1.786 -2.183
H25 1.709 4.056 -2.269
H26 2.460 5.170 -0.186
H27 2.279 3.967 1.972
H28 1.376 1.690 2.052

Bonds of each atom but hydrogen, with their lengths:
C1: C2 1.329, H17 1.081, H18 1.080
C2: C1 1.329, C3 1.511, H19 1.082
C3: C2 1.511, N4 1.434, C13 1.523, H20 1.093
N4: C3 1.434, C5 1.385, H21 1.006
C5: N4 1.385, C6 1.343, H22 1.083
C6: C5 1.343, C7 1.464, H23 1.083
C7: C6 1.464, C8 1.400, C12 1.400
C8: C7 1.400, C9 1.389, H24 1.082
C9: C8 1.389, C10 1.391, H25 1.081
C10: C9 1.391, C11 1.392, H26 1.080
C11: C10 1.392, C12 1.388, H27 1.080
C12: C7 1.400, C11 1.388, H28 1.082
C13: C3 1.523, F14 1.331, F15 1.339, F16 1.337
F14: C13 1.331
F15: C13 1.339
F16: C13 1.337

Double bonds: C1=C2, C5=C6
Aromatic bonds: C7:C8, C7:C12, C8:C9, C9:C10, C10:C11, C11:C12

SMILES: C=C[C@@H](N/C=C/c1ccccc1)C(F)(F)F

---

atom x y z
C1 -2.284 -0.529 -1.974
C2 -1.314 -0.725 -0.902
C3 -0.517 -0.901 -0.014
C4 0.454 -1.102 1.057
C5 1.391 0.068 1.350
O6 2.219 -0.031 2.236
C7 1.237 1.252 0.536
N8 2.062 2.239 0.809
N9 2.798 3.039 1.096
H10 -2.130 -1.255 -2.770
H11 -2.191 0.468 -2.402
H12 -3.299 -0.642 -1.600
H13 1.096 -1.956 0.837
H14 -0.051 -1.329 1.996
H15 0.528 1.402 -0.256

Bonds of each atom but hydrogen, with their lengths:
C1: C2 1.459, H10 1.088, H11 1.089, H12 1.088
C2: C1 1.459, C3 1.206
C3: C2 1.206, C4 1.460
C4: C3 1.460, C5 1.527, H13 1.091, H14 1.090
C5: C4 1.527, O6 1.217, C7 1.445
O6: C5 1.217
C7: C5 1.445, N8 1.315, H15 1.074
N8: C7 1.315, N9 1.124
N9: N8 1.124

Double bonds: C5=O6, C7=N8, N8=N9
Triple bond: C2#C3

SMILES: CC#CCC(=O)C=[N+]=[N-]

---

atom x y z
C1 -1.807 -1.631 -2.373
C2 -0.594 -1.877 -1.879
C3 0.390 -0.819 -1.488
C4 0.667 -0.834 0.009
C5 -0.460 -0.351 0.902
C6 0.239 0.692 1.369
C7 -0.060 1.784 2.345
C8 0.156 3.106 1.751
N9 0.342 4.137 1.262
C10 1.479 0.386 0.559
H11 -2.145 -0.617 -2.546
H12 -2.487 -2.432 -2.624
H13 -0.288 -2.906 -1.719
H14 0.006 0.164 -1.771
H15 1.332 -0.973 -2.020
H16 1.088 -1.796 0.309
H17 -1.462 -0.716 1.076
H18 -1.092 1.715 2.687
H19 0.587 1.704 3.221
H20 1.734 1.129 -0.198
H21 2.371 0.133 1.132

Bonds of each atom but hydrogen, with their lengths:
C1: C2 1.333, H11 1.083, H12 1.080
C2: C1 1.333, C3 1.497, H13 1.085
C3: C2 1.497, C4 1.522, H14 1.093, H15 1.093
C4: C3 1.522, C5 1.517, C10 1.565, H16 1.092
C5: C4 1.517, C6 1.340, H17 1.081
C6: C5 1.340, C7 1.495, C10 1.512
C7: C6 1.495, C8 1.465, H18 1.089, H19 1.092
C8: C7 1.465, N9 1.156
N9: C8 1.156
C10: C4 1.565, C6 1.512, H20 1.091, H21 1.090

Double bonds: C1=C2, C5=C6
Triple bond: C8#N9

SMILES: C=CC[C@@H]1C=C(CC#N)C1